**Geometry and vibrations (computed, isolated molecules, Å, at the energy minimum)**

N#C[C@@]1(Cl)CCNCC[C@H]1N[C@@H](O)c1cnn[nH]1, C10H15ClN6O

33
N#C[C@@]1(Cl)CCNCC[C@H]1N[C@@H](O)c1cnn[nH]1
N 2.3357 -2.0511 -0.1065
C -1.1092 -1.7765 -0.0499
C 1.5332 0.2718 0.8186
Cl 2.4084 0.6253 2.3482
H -2.7515 -2.6052 0.6156
H -1.3470 3.2736 1.1904
H 0.8584 -2.7926 -1.7771
N -1.7205 -3.2094 -3.4069
H -0.4254 -2.3755 0.5585
C 0.0163 0.0645 1.1064
O -2.3875 -1.7165 0.5696
N -0.5575 -0.4586 -0.1267
C 1.8071 2.7903 0.1774
N 0.7226 3.2309 1.0386
H 2.8180 1.1163 -0.6791
H 2.7383 3.0302 0.6873
H -0.0421 -0.7113 1.8729
H -3.2817 -2.4598 -2.1575
H -0.4004 1.4748 2.6664
N -0.4291 -3.3118 -3.2820
H -1.2215 0.1731 -0.5540
N -0.1051 -2.8182 -2.0792
H 1.0029 3.1451 2.0046
C -2.2300 -2.6441 -2.2757
H -1.7769 0.9994 1.6924
C 1.8337 1.3213 -0.2564
H 1.1124 1.1340 -1.0531
H 1.7967 3.3780 -0.7438
H -0.7360 2.4404 -0.2144
C -0.5681 2.5875 0.8557
C 2.0267 -1.0259 0.3313
C -0.7238 1.2850 1.6409
C -1.1969 -2.3848 -1.4125

Vibrational wavenumbers, cm⁻¹: 41, 46, 61, 68, 103, 129, 143, 164, 170, 195, 204, 227, 242, 292, 304, 314, 348, 355, 409, 436, 468, 490, 518, 553, 575, 600, 649, 671, 703, 712, 738, 749, 800, 826, 857, 875, 888, 925, 936, 991, 1002, 1038, 1043, 1063, 1072, 1087, 1092, 1096, 1133, 1141, 1153, 1181, 1208, 1220, 1247, 1282, 1284, 1295, 1316, 1335, 1344, 1352, 1364, 1385, 1391, 1400, 1406, 1419, 1438, 1468, 1482, 1488, 1500, 1506, 1514, 1528, 1623, 2282, 3031, 3031, 3034, 3037, 3055, 3057, 3076, 3086, 3094, 3110, 3283, 3545, 3553, 3585, 3815
Zero-point energy: 167.8 kcal/mol
Entropy at 298.15 K (vibrations below 60 cm^-1 counted as 60): 551.9 J/(mol K)
Rotational constants (GHz): 0.697, 0.235, 0.214

N#C[C@@]1(Cl)CCNCC[C@H]1N[C@H](O)c1cnn[nH]1, C10H15ClN6O

33
N#C[C@@]1(Cl)CCNCC[C@H]1N[C@H](O)c1cnn[nH]1
H -2.6329 0.1745 3.1304
H 1.2446 0.7469 -1.0515
H -2.5635 -1.7097 1.8728
C -0.6927 1.8539 2.2549
H -0.8019 1.1377 4.2621
Cl 1.8065 1.9966 1.1722
C -0.6812 0.7042 3.2700
H 0.6583 -0.4294 1.0814
C -1.4230 -0.4374 0.5643
H -0.2692 2.7581 2.6901
H -1.7316 2.0822 2.0087
C 1.2380 -1.0598 -2.8613
C -0.4557 2.5201 -0.0815
H -1.5549 -1.1881 -0.2154
C 0.8612 -1.1892 -1.4207
N 0.7210 -0.1160 -3.6780
H 2.7145 -2.6036 -3.4484
H 0.0628 0.6070 -3.4378
C -1.6453 -1.1249 1.9162
N -1.7322 -0.2840 3.0980
N 2.0537 -1.2080 -4.9222
C 2.0932 -1.7575 -3.6766
C 0.0559 1.5951 0.9384
O 1.8960 -1.8095 -0.6792
H 0.0176 -1.8694 -1.3113
H -2.1776 0.3298 0.3741
N -0.9046 3.2470 -0.8610
N 1.2171 -0.2101 -4.9177
H 0.2852 0.1960 3.2716
C -0.0139 0.1438 0.4351
N 0.4567 0.1134 -0.9485
H 2.7256 -1.3737 -0.8970
H -0.8281 -1.8359 2.0679

Vibrational wavenumbers, cm⁻¹: 28, 40, 53, 71, 88, 115, 131, 158, 175, 187, 228, 256, 270, 315, 326, 343, 364, 381, 409, 442, 455, 494, 526, 536, 565, 607, 634, 675, 711, 737, 743, 766, 801, 827, 862, 875, 885, 921, 965, 990, 1007, 1026, 1044, 1053, 1079, 1080, 1094, 1121, 1136, 1154, 1168, 1176, 1197, 1216, 1234, 1259, 1270, 1299, 1313, 1330, 1350, 1362, 1365, 1380, 1389, 1397, 1404, 1411, 1436, 1456, 1475, 1489, 1496, 1498, 1520, 1537, 1616, 2286, 3024, 3026, 3043, 3048, 3052, 3086, 3095, 3097, 3098, 3107, 3284, 3476, 3530, 3639, 3801
Zero-point energy: 168.0 kcal/mol
Entropy at 298.15 K (vibrations below 60 cm^-1 counted as 60): 550.6 J/(mol K)
Rotational constants (GHz): 0.663, 0.225, 0.205

N#C[C@@]1(Cl)SCc2nn(C(F)(F)F)nc2C1(Cl)Cl, C7H2Cl3F3N4S

20
N#C[C@@]1(Cl)SCc2nn(C(F)(F)F)nc2C1(Cl)Cl
C -0.8410 -1.2585 1.0830
N 1.0155 -0.2825 -1.7441
S -2.2997 1.1292 1.2639
C 2.0263 -0.5033 -2.7494
H -1.4895 2.4732 -0.4945
Cl -2.2500 -2.1275 0.4487
H -0.3321 2.4569 0.8467
Cl -2.3156 -0.8356 3.3651
F 3.2264 -0.2155 -2.2717
N 0.5279 0.9352 -1.5160
C -1.3022 -0.1546 2.0882
C -0.9882 1.8389 0.2338
N 0.6805 -1.2320 -0.8836
C -0.2226 0.7559 -0.4381
N 0.8004 1.0321 3.1051
C -0.1240 0.4717 2.6934
C -0.1233 -0.5926 -0.0473
F 1.7837 0.2734 -3.7827
F 2.0033 -1.7643 -3.1159
Cl 0.2240 -2.4000 1.9156

Vibrational wavenumbers, cm⁻¹: 20, 36, 85, 107, 114, 124, 132, 168, 180, 196, 219, 239, 257, 285, 331, 333, 363, 385, 415, 440, 464, 493, 502, 516, 589, 624, 678, 684, 727, 769, 780, 803, 845, 871, 910, 929, 987, 1028, 1078, 1168, 1184, 1242, 1260, 1266, 1293, 1340, 1351, 1427, 1468, 1533, 1559, 2282, 3064, 3129
Zero-point energy: 61.9 kcal/mol
Entropy at 298.15 K (vibrations below 60 cm^-1 counted as 60): 540.4 J/(mol K)
Rotational constants (GHz): 0.564, 0.197, 0.183

N#C[C@@]1(F)C[C@@H]([N+](=O)[O-])CC[C@@H]1C(=O)O, C8H9FN2O4

24
N#C[C@@]1(F)C[C@@H]([N+](=O)[O-])CC[C@@H]1C(=O)O
N -1.2558 1.6699 2.3406
O 1.0696 -1.3568 -3.0125
H 0.4694 0.5483 2.1492
C 0.8329 0.5332 -0.6459
H -2.0971 -0.2531 0.7153
H 0.5907 2.3525 0.4464
O -2.1869 2.2190 1.7709
N 1.4297 1.9069 -2.8067
O 1.5004 -2.7212 -1.2848
H -0.7689 -0.5402 -1.5401
C -0.3243 -1.4499 0.3795
H -1.4433 -1.0092 2.1695
H -0.8919 1.7583 -0.3049
C 1.1889 1.2683 -1.8745
C -1.1742 -0.5201 1.2341
O -0.9872 1.7794 3.5253
H 0.5692 -1.7595 0.9207
C 0.9722 -1.7401 -1.7300
H 1.6586 -1.9840 -3.4518
C 0.1015 -0.7895 -0.9285
F 2.0152 0.2353 0.0186
C 0.0035 1.4587 0.2389
H -0.8783 -2.3579 0.1486
C -0.3940 0.7517 1.5219

Vibrational wavenumbers, cm⁻¹: 20, 27, 59, 94, 130, 141, 164, 201, 222, 245, 271, 307, 374, 398, 431, 451, 523, 530, 548, 587, 613, 652, 698, 746, 764, 794, 863, 875, 926, 954, 974, 1002, 1036, 1090, 1110, 1134, 1147, 1155, 1183, 1234, 1265, 1280, 1301, 1318, 1351, 1353, 1384, 1390, 1398, 1416, 1424, 1484, 1497, 1509, 1616, 1824, 2297, 3051, 3062, 3073, 3075, 3108, 3123, 3125, 3139, 3767
Zero-point energy: 111.9 kcal/mol
Entropy at 298.15 K (vibrations below 60 cm^-1 counted as 60): 490.7 J/(mol K)
Rotational constants (GHz): 1.119, 0.395, 0.336

N#C[C@@]1(F)C[C@H]([N+](=O)[O-])CC[C@@H]1C(=O)O, C8H9FN2O4

24
N#C[C@@]1(F)C[C@H]([N+](=O)[O-])CC[C@@H]1C(=O)O
O 2.5666 2.2443 0.2843
C 1.1387 -0.0122 1.1363
C 1.8796 0.0706 -0.1892
H -0.9580 -1.6127 0.2598
H 1.5713 0.6752 1.8597
H 1.7015 -0.5512 -2.2346
C -0.9687 0.1059 2.3355
N 2.0806 1.5270 -0.5735
O -3.2210 -0.7339 0.7614
N -1.3729 -0.0573 3.4056
F -0.5043 1.6146 0.6471
C -1.0158 -0.5764 -0.0825
H -0.4211 0.6306 -1.7494
O 1.7934 1.8741 -1.7051
C 1.1971 -0.7207 -1.2869
C -2.4841 -0.2267 -0.2415
H -0.7479 -1.0371 -2.1540
H 1.2489 -1.0254 1.5245
C -0.2845 -0.3932 -1.4087
C -0.3537 0.2842 1.0055
H 1.3257 -1.7760 -1.0314
H 2.9008 -0.2753 -0.0359
H -4.1300 -0.4390 0.6211
O -2.9422 0.4106 -1.1482

Vibrational wavenumbers, cm⁻¹: 26, 52, 68, 83, 130, 151, 172, 196, 251, 263, 322, 353, 379, 395, 426, 510, 520, 531, 561, 587, 610, 624, 654, 702, 768, 809, 856, 863, 898, 934, 978, 1001, 1016, 1099, 1110, 1119, 1132, 1151, 1172, 1239, 1258, 1286, 1300, 1343, 1356, 1363, 1382, 1392, 1396, 1410, 1422, 1467, 1484, 1504, 1618, 1826, 2295, 3039, 3058, 3072, 3083, 3097, 3127, 3137, 3138, 3766
Zero-point energy: 112.0 kcal/mol
Entropy at 298.15 K (vibrations below 60 cm^-1 counted as 60): 485.1 J/(mol K)
Rotational constants (GHz): 0.994, 0.498, 0.408

N#C[C@@]1(F)C[C@H]([N+](=O)[O-])CC[C@H]1C(=O)O, C8H9FN2O4

24
N#C[C@@]1(F)C[C@H]([N+](=O)[O-])CC[C@H]1C(=O)O
H -1.3269 -0.9696 1.2797
C 1.4513 -1.2322 1.0549
N 2.8359 -0.9328 -2.2791
C -0.0337 0.7585 1.3205
H -0.0930 1.8186 1.0834
H -0.3860 -1.5336 -1.1579
O 0.9191 -2.2466 0.6824
O -2.1659 2.3519 -0.2200
O 2.3667 -1.2029 2.0351
C 1.9638 -0.4283 -1.7130
C 0.8552 0.1811 -0.9547
H -2.1704 0.5596 1.4972
N -2.0264 1.4508 -1.0296
H -2.5144 -0.5227 -0.7466
C -1.3518 0.0768 0.9696
H -0.6420 -0.2997 -2.4039
H 2.0385 0.7732 0.7132
H 0.1599 0.6739 2.3893
C -0.4668 -0.4646 -1.3434
C -1.6309 0.0726 -0.5221
F 0.8001 1.5238 -1.3111
O -2.2196 1.5466 -2.2289
C 1.1541 0.1597 0.5494
H 2.4832 -2.1142 2.3352

Vibrational wavenumbers, cm⁻¹: 28, 59, 86, 88, 118, 124, 163, 213, 268, 286, 325, 357, 374, 387, 406, 508, 512, 552, 572, 595, 616, 635, 672, 744, 771, 798, 854, 877, 899, 913, 954, 997, 1035, 1070, 1099, 1124, 1138, 1166, 1194, 1222, 1264, 1291, 1308, 1338, 1354, 1356, 1387, 1398, 1406, 1414, 1439, 1466, 1483, 1506, 1616, 1807, 2296, 3060, 3074, 3092, 3101, 3102, 3126, 3132, 3151, 3760
Zero-point energy: 112.3 kcal/mol
Entropy at 298.15 K (vibrations below 60 cm^-1 counted as 60): 483.3 J/(mol K)
Rotational constants (GHz): 1.001, 0.507, 0.412